Isomers, computed (gas phase, 298.15 K):

**C10H18 (±0.5 kcal/mol)**

isomer: ΔH relative to the lowest isomer listed (kcal/mol)
C[C@@H]1CCC[C@@H]2CCC[C@H]21: 0.0
C1CC[C@@H]2CCC[C@@H]2CC1: 6.0
CC(C)[C@@H]1C[C@H]2CC[C@H]2C1: 21.3
C1CCC(CC2CC2)CC1: 23.0
C1CC(CCC2CCC2)C1: 45.2
C1CC(CCCC2CC2)C1: 47.5

**C3H9ClN2 (±0.3 kcal/mol)**

NC[C@@H](N)CCl: 0.0
NCC(Cl)CN: 0.3
NCCNCCl: 4.8

**C13H16O (±0.2 kcal/mol)**

CO/C=C(\c1ccc(C)cc1)C1CC1: 0.0
CO/C=C(/c1ccc(C)cc1)C1CC1: 0.1

**C11H19N3O7S2 (±0.3 kcal/mol)**

CC(=O)N[C@@H](C)S(=O)(=O)[C@]1([N+](=O)[O-])CCS[C@H](NC(C)=O)[C@H]1O: 0.0
CC(=O)N[C@@H](C)S(=O)(=O)[C@]1([N+](=O)[O-])CCS[C@H](NC(C)=O)[C@@H]1O: 2.9
CC(=O)N[C@@H](C)S(=O)(=O)[C@@]1([N+](=O)[O-])CCS[C@H](NC(C)=O)[C@H]1O: 3.3

**C8H17NS (±0.2 kcal/mol)**

CC[C@@H]1C[C@H](SC)[C@H]1NC: 0.0
CC[C@@H]1C[C@@H](SC)[C@H]1NC: 0.3
CC[C@@H]1C[C@@H](SC)[C@@H]1NC: 1.6
CC[C@@H]1C[C@H](SC)[C@@H]1NC: 1.7

**C4H9NO2S (±0.4 kcal/mol)**

CC(=O)OCNCS: 0.0
C[C@@H](CCS)[N+](=O)[O-]: 58.4

**C9H16N6O4S (±0.3 kcal/mol)**

NN[C@H]1[C@@H](Nc2conc2C(N)=O)CC[C@@H]1S(N)(=O)=O: 0.0
NN[C@@H]1[C@H](Nc2conc2C(N)=O)CC[C@@H]1S(N)(=O)=O: 2.5
NN[C@@H]1[C@@H](Nc2conc2C(N)=O)CC[C@@H]1S(N)(=O)=O: 2.8
NN[C@@H]1[C@@H](Nc2conc2C(N)=O)CC[C@H]1S(N)(=O)=O: 3.0

**C5H9NO3 (±0.19 kcal/mol)**

O=N[C@@H](CCO)[C@H]1CO1: 0.0
O=N[C@@H](CCO)[C@@H]1CO1: 1.5